Conformers of CO[C@@]12CCCC[C@@H](C[C@H](O)C(C)C)[C@H]1CN2 (calculated, gas phase, atoms numbered as in the SMILES, hydrogens last, from a machine-learned potential, ±0.1 kcal/mol)

{"conformer": "1", "shape": "C1-O2-C3-C4 59°; C7-C8-C9-C10 -56°; C8-C9-C10-O11 -51°; C9-C10-O11-H33 -59°; C9-C10-C12-C13 -179°", "energy_above_the_lowest_kcal_per_mol": 0.00}
{"conformer": "2", "shape": "C1-O2-C3-C4 66°; C7-C8-C9-C10 -55°; C8-C9-C10-O11 -59°; C9-C10-O11-H33 173°; C9-C10-C12-C13 59°", "energy_above_the_lowest_kcal_per_mol": 0.56}
{"conformer": "3", "shape": "C1-O2-C3-C4 66°; C7-C8-C9-C10 -55°; C8-C9-C10-O11 -58°; C9-C10-O11-H33 -180°; C9-C10-C12-C13 -69°", "energy_above_the_lowest_kcal_per_mol": 0.62}
{"conformer": "4", "shape": "C1-O2-C3-C4 67°; C7-C8-C9-C10 -55°; C8-C9-C10-O11 -62°; C9-C10-O11-H33 54°; C9-C10-C12-C13 -67°", "energy_above_the_lowest_kcal_per_mol": 1.10}
{"conformer": "5", "shape": "C1-O2-C3-C4 60°; C7-C8-C9-C10 -158°; C8-C9-C10-O11 -174°; C9-C10-O11-H33 -47°; C9-C10-C12-C13 57°", "energy_above_the_lowest_kcal_per_mol": 1.20}